Tautomeric equilibria, computed (isolated molecules, 298.15 K, from a machine-learned potential, ±3 kJ/mol)

tautomer A                   tautomer B                   ΔH (A to B) (kJ/mol)  ΔG (A to B) (kJ/mol)  B at equilibrium (%)
CSC=C(O)c1cccc(-c2ccccc2)c1  CSCC(=O)c1cccc(-c2ccccc2)c1  -27                   -27                   >99